**Calculated vibrations (gas phase, harmonic)**

CO/C(CCCO)=N\Cc1ccc(C#N)cc1, C13H16N2O2

Frequencies (harmonic, cm-1): 16, 32, 44, 71, 88, 110, 120, 151, 167, 196, 206, 213, 256, 304, 339, 351, 380, 407, 426, 460, 515, 519, 549, 564, 634, 655, 676, 703, 722, 749, 766, 816, 834, 855, 866, 875, 955, 974, 991, 1004, 1018, 1041, 1067, 1103, 1108, 1124, 1134, 1172, 1179, 1198, 1212, 1218, 1222, 1233, 1258, 1284, 1320, 1324, 1344, 1357, 1367, 1390, 1419, 1443, 1458, 1484, 1488, 1499, 1510, 1513, 1515, 1518, 1546, 1613, 1659, 1714, 2279, 3009, 3036, 3049, 3051, 3082, 3089, 3100, 3102, 3130, 3138, 3163, 3187, 3189, 3208, 3210, 3658
Zero-point energy: 719.5 kJ/mol
Entropy at 298.15 K (vibrations below 60 cm^-1 counted as 60): 544.7 J/(mol K)
Rotational constants (GHz): 0.730, 0.285, 0.258

CO/C(CCCl)=N/CB(O)O, C5H11BClNO3

Frequencies (harmonic, cm-1): 21, 42, 63, 71, 103, 151, 199, 207, 239, 276, 283, 372, 397, 436, 470, 506, 590, 605, 674, 695, 736, 812, 815, 885, 946, 950, 1025, 1043, 1081, 1091, 1098, 1183, 1186, 1219, 1226, 1236, 1264, 1313, 1354, 1381, 1410, 1445, 1468, 1478, 1480, 1493, 1494, 1512, 1741, 3009, 3054, 3055, 3057, 3104, 3132, 3139, 3168, 3171, 3727, 3862
Zero-point energy: 462.0 kJ/mol
Entropy at 298.15 K (vibrations below 60 cm^-1 counted as 60): 473.5 J/(mol K)
Rotational constants (GHz): 1.151, 0.541, 0.424

CO/C(CCCl)=N/CCC#N, C7H11ClN2O

Frequencies (harmonic, cm-1): 28, 44, 61, 74, 139, 152, 174, 207, 219, 268, 351, 372, 395, 424, 482, 581, 605, 675, 692, 762, 843, 902, 942, 948, 1016, 1045, 1073, 1091, 1124, 1182, 1185, 1228, 1233, 1238, 1271, 1308, 1348, 1359, 1375, 1388, 1469, 1471, 1479, 1491, 1494, 1509, 1533, 1737, 2295, 3044, 3058, 3070, 3071, 3097, 3105, 3124, 3138, 3148, 3170, 3173
Zero-point energy: 469.4 kJ/mol
Entropy at 298.15 K (vibrations below 60 cm^-1 counted as 60): 465.9 J/(mol K)
Rotational constants (GHz): 1.107, 0.641, 0.535

CO/C(CCCl)=N/CCC(C)=O, C8H14ClNO2

Frequencies (harmonic, cm-1): 29, 38, 46, 65, 101, 102, 132, 165, 187, 221, 240, 256, 296, 318, 354, 450, 475, 496, 611, 624, 664, 761, 776, 788, 836, 878, 961, 967, 1010, 1034, 1064, 1078, 1107, 1115, 1177, 1185, 1200, 1225, 1240, 1268, 1279, 1308, 1336, 1371, 1382, 1399, 1414, 1450, 1473, 1477, 1485, 1490, 1490, 1503, 1509, 1512, 1736, 1774, 3029, 3037, 3042, 3054, 3077, 3086, 3094, 3105, 3112, 3132, 3139, 3164, 3168, 3175
Zero-point energy: 570.3 kJ/mol
Entropy at 298.15 K (vibrations below 60 cm^-1 counted as 60): 505.4 J/(mol K)
Rotational constants (GHz): 0.859, 0.491, 0.369

CO/C(CCCl)=N\CCF, C6H11ClFNO

Frequencies (harmonic, cm-1): 37, 66, 71, 73, 105, 116, 146, 203, 239, 258, 287, 355, 406, 534, 590, 639, 762, 794, 800, 863, 1022, 1062, 1072, 1100, 1107, 1128, 1143, 1169, 1178, 1183, 1240, 1244, 1296, 1313, 1318, 1344, 1406, 1439, 1477, 1488, 1492, 1499, 1514, 1515, 1528, 1742, 3033, 3045, 3053, 3068, 3076, 3092, 3124, 3124, 3128, 3166, 3188
Zero-point energy: 451.4 kJ/mol
Entropy at 298.15 K (vibrations below 60 cm^-1 counted as 60): 465.9 J/(mol K)
Rotational constants (GHz): 1.474, 0.456, 0.352

CO/C(CCCl)=N\CCN, C6H13ClN2O

Frequencies (harmonic, cm-1): 30, 61, 68, 73, 104, 116, 146, 205, 238, 258, 271, 289, 355, 405, 532, 589, 635, 759, 769, 794, 854, 862, 985, 1022, 1067, 1084, 1104, 1113, 1141, 1162, 1177, 1179, 1184, 1243, 1292, 1316, 1320, 1332, 1385, 1403, 1412, 1478, 1478, 1488, 1498, 1508, 1514, 1515, 1665, 1740, 3001, 3040, 3044, 3052, 3055, 3091, 3104, 3122, 3124, 3161, 3189, 3498, 3582
Zero-point energy: 516.1 kJ/mol
Entropy at 298.15 K (vibrations below 60 cm^-1 counted as 60): 474.2 J/(mol K)
Rotational constants (GHz): 1.480, 0.468, 0.360